## Computed reaction enthalpies from bond strengths (isolated molecules, 298.15 K, bond dissociation enthalpies in kcal/mol, ±0.6 kcal/mol)

COc1ccc2cccc(C#N)c2c1 + chlorine, ClCl -> hydrogen chloride, Cl + N#Cc1cccc2ccc(OCCl)cc12: ΔH -29.0 kcal/mol
  broken: H-C in COc1ccc2cccc(C#N)c2c1 98.7, Cl-Cl in chlorine, ClCl 57.8
  formed: H-Cl in hydrogen chloride, Cl 103.0, C-Cl in N#Cc1cccc2ccc(OCCl)cc12 82.5

N#Cc1ccc(-c2cc(CN)on2)cc1 + methane, C -> methylamine, CN + Cc1cc(-c2ccc(C#N)cc2)no1: ΔH 3.1 kcal/mol
  broken: N-C in N#Cc1ccc(-c2cc(CN)on2)cc1 72.9, C-H in methane, C 104.7
  formed: N-C in methylamine, CN 84.2, C-H in Cc1cc(-c2ccc(C#N)cc2)no1 90.3

COC(=O)C1CC(C)C(=O)O1 + chlorine, ClCl -> COC(=O)C1(Cl)CC(C)C(=O)O1 + hydrogen chloride, Cl: ΔH -28.6 kcal/mol
  broken: C-H in COC(=O)C1CC(C)C(=O)O1 89.1, Cl-Cl in chlorine, ClCl 57.8
  formed: C-Cl in COC(=O)C1(Cl)CC(C)C(=O)O1 72.5, H-Cl in hydrogen chloride, Cl 103.0